## Computed enthalpies of homolysis (isolated molecules, 298.15 K, ±0.4 kcal/mol)

### N=C(N)C[SiH3]

| bond | radicals formed | enthalpy of homolysis (kcal/mol) |
| --- | --- | --- |
| N-H | [NH]C(=N)C[SiH3] + [H] | 100.7 |
| N-H | [N]=C(N)C[SiH3] + [H] | 96.3 |
| C-N | N=[C]C[SiH3] + [NH2] | 95.9 |
| C-H | N=C(N)[CH][SiH3] + [H] | 93.1 |
| Si-H | N=C(N)C[SiH2] + [H] | 92.5 |
| C-C | N=[C]N + [CH2][SiH3] | 88.2 |
| C-Si | [CH2]C(=N)N + [SiH3] | 80.4 |

### N=C(N)Cc1ccc(C(F)(F)F)cc1

| bond | radicals formed | enthalpy of homolysis (kcal/mol) |
| --- | --- | --- |
| C-F | N=C(N)Cc1ccc([C](F)F)cc1 + [F] | 119.1 |
| C-H | N=C(N)Cc1c[c]c(C(F)(F)F)cc1 + [H] | 114.2 |
| C-H | N=C(N)Cc1[c]cc(C(F)(F)F)cc1 + [H] | 113.4 |
| C-C | N=C(N)Cc1cc[c]cc1 + F[C](F)F | 110.5 |
| N-H | [NH]C(=N)Cc1ccc(C(F)(F)F)cc1 + [H] | 101.0 |
| C-N | N=[C]Cc1ccc(C(F)(F)F)cc1 + [NH2] | 97.8 |
| C-C | [CH2]C(=N)N + FC(F)(F)c1cc[c]cc1 | 96.7 |
| N-H | [N]=C(N)Cc1ccc(C(F)(F)F)cc1 + [H] | 95.8 |
| C-H | N=C(N)[CH]c1ccc(C(F)(F)F)cc1 + [H] | 87.3 |
| C-C | N=[C]N + [CH2]c1ccc(C(F)(F)F)cc1 | 77.7 |

### N=C(N)Cc1ccc([N+](=O)[O-])cc1

| bond | radicals formed | enthalpy of homolysis (kcal/mol) |
| --- | --- | --- |
| C-H | N=C(N)Cc1c[c]c([N+](=O)[O-])cc1 + [H] | 115.6 |
| C-H | N=C(N)Cc1[c]cc([N+](=O)[O-])cc1 + [H] | 113.5 |
| N-H | [NH]C(=N)Cc1ccc([N+](=O)[O-])cc1 + [H] | 101.5 |
| C-N | N=[C]Cc1ccc([N+](=O)[O-])cc1 + [NH2] | 97.3 |
| C-C | [CH2]C(=N)N + O=[N+]([O-])c1cc[c]cc1 | 96.8 |
| N-H | [N]=C(N)Cc1ccc([N+](=O)[O-])cc1 + [H] | 95.9 |
| C-H | N=C(N)[CH]c1ccc([N+](=O)[O-])cc1 + [H] | 85.8 |
| C-C | N=[C]N + [CH2]c1ccc([N+](=O)[O-])cc1 | 76.8 |
| C-N | N=C(N)Cc1cc[c]cc1 + O=[N+][O-] | 73.4 |

### N=C(N)Cc1ccccc1

| bond | radicals formed | enthalpy of homolysis (kcal/mol) |
| --- | --- | --- |
| C-H | N=C(N)Cc1[c]cccc1 + [H] | 113.0 |
| C-H | N=C(N)Cc1cc[c]cc1 + [H] | 113.0 |
| C-H | N=C(N)Cc1c[c]ccc1 + [H] | 112.7 |
| N-H | [NH]C(=N)Cc1ccccc1 + [H] | 100.8 |
| C-N | N=[C]Cc1ccccc1 + [NH2] | 98.1 |
| C-C | [CH2]C(=N)N + [c]1ccccc1 | 96.6 |
| N-H | [N]=C(N)Cc1ccccc1 + [H] | 95.7 |
| C-H | N=C(N)[CH]c1ccccc1 + [H] | 86.5 |
| C-C | N=[C]N + [CH2]c1ccccc1 | 78.2 |

### N=C(O)CC(F)(F)F

| bond | radicals formed | enthalpy of homolysis (kcal/mol) |
| --- | --- | --- |
| C-F | N=C(O)C[C](F)F + [F] | 126.2 |
| C-O | N=[C]CC(F)(F)F + [OH] | 106.8 |
| O-H | N=C([O])CC(F)(F)F + [H] | 101.3 |
| N-H | [N]=C(O)CC(F)(F)F + [H] | 99.8 |
| C-H | N=C(O)[CH]C(F)(F)F + [H] | 96.6 |
| C-C | N=[C]O + [CH2]C(F)(F)F | 94.6 |
| C-C | [CH2]C(=N)O + F[C](F)F | 90.9 |

### N=C(O)CC1CO1

| bond | radicals formed | enthalpy of homolysis (kcal/mol) |
| --- | --- | --- |
| C-O | N=[C]CC1CO1 + [OH] | 108.0 |
| C-H | N=C(O)CC1[CH]O1 + [H] | 104.3 |
| C-H | N=C(O)C[C]1CO1 + [H] | 103.0 |
| O-H | N=C([O])CC1CO1 + [H] | 101.6 |
| N-H | [N]=C(O)CC1CO1 + [H] | 99.7 |
| C-C | N=[C]O + [CH2]C1CO1 | 93.0 |
| C-H | N=C(O)[CH]C1CO1 + [H] | 92.2 |
| C-C | [CH2]C(=N)O + [CH]1CO1 | 89.5 |

### N=C(O)CS

| bond | radicals formed | enthalpy of homolysis (kcal/mol) |
| --- | --- | --- |
| C-O | N=[C]CS + [OH] | 109.1 |
| O-H | N=C([O])CS + [H] | 101.3 |
| N-H | [N]=C(O)CS + [H] | 100.2 |
| C-C | N=[C]O + [CH2]S | 88.8 |
| C-H | N=C(O)[CH]S + [H] | 88.4 |
| S-H | N=C(O)C[S] + [H] | 87.3 |
| C-S | [CH2]C(=N)O + [SH] | 67.9 |

### N=C(O)C[N+](=O)[O-]

| bond | radicals formed | enthalpy of homolysis (kcal/mol) |
| --- | --- | --- |
| C-O | N=[C]C[N+](=O)[O-] + [OH] | 107.8 |
| O-H | N=C([O])C[N+](=O)[O-] + [H] | 101.8 |
| N-H | [N]=C(O)C[N+](=O)[O-] + [H] | 100.6 |
| C-C | N=[C]O + [CH2][N+](=O)[O-] | 91.0 |
| C-H | N=C(O)[CH][N+](=O)[O-] + [H] | 90.7 |
| C-N | [CH2]C(=N)O + O=[N+][O-] | 50.1 |